**Computed conformers (isolated molecules, atoms numbered as in the SMILES, hydrogens last, ±0.1 kcal/mol)**

**CS(=O)(=O)[C@H]1C[C@H]1/C=C/CF**

conformer	shape	energy above the lowest (kcal/mol)
1	C1-S2-C5-C6 -140°; C6-C7-C8-C9 -153°; C8-C9-C10-F11 118°	0.00
2	C1-S2-C5-C6 -138°; C6-C7-C8-C9 -149°; C8-C9-C10-F11 3°	0.99
3	C1-S2-C5-C6 91°; C6-C7-C8-C9 -149°; C8-C9-C10-F11 -121°	1.48
4	C1-S2-C5-C6 -137°; C6-C7-C8-C9 -10°; C8-C9-C10-F11 123°	2.79
5	C1-S2-C5-C6 92°; C6-C7-C8-C9 -34°; C8-C9-C10-F11 125°	3.31

**CS(=O)(=O)[C@H]1C[C@H]1/C=C\CF**

conformer	shape	energy above the lowest (kcal/mol)
1	C1-S2-C5-C6 -141°; C6-C7-C8-C9 -164°; C8-C9-C10-F11 -101°	0.00
2	C1-S2-C5-C6 -140°; C6-C7-C8-C9 -158°; C8-C9-C10-F11 -25°	0.37
3	C1-S2-C5-C6 -140°; C6-C7-C8-C9 -156°; C8-C9-C10-F11 124°	0.37
4	C1-S2-C5-C6 96°; C6-C7-C8-C9 159°; C8-C9-C10-F11 129°	1.52

**CS(=O)(=O)[C@H]1C[C@@H]1/C=C\CF**

conformer	shape	energy above the lowest (kcal/mol)
1	C1-S2-C5-C6 -148°; C6-C7-C8-C9 150°; C8-C9-C10-F11 114°	0.00
2	C1-S2-C5-C6 87°; C6-C7-C8-C9 -113°; C8-C9-C10-F11 97°	0.19
3	C1-S2-C5-C6 82°; C6-C7-C8-C9 154°; C8-C9-C10-F11 -128°	0.31
4	C1-S2-C5-C6 81°; C6-C7-C8-C9 44°; C8-C9-C10-F11 -102°	1.21
5	C1-S2-C5-C6 -149°; C6-C7-C8-C9 47°; C8-C9-C10-F11 -107°	1.72

**CNc1cc(NC(=O)Nc2ccccc2O)cc(C(F)(F)F)c1**

conformer	shape	energy above the lowest (kcal/mol)
1	C1-N2-C3-C4 16°; C4-C5-N6-C7 -52°; C5-N6-C7-O8 180°; N6-C7-N9-C10 -173°; C7-N9-C10-C11 139°; hydrogen bond O16-H···O8 1.70 Å	0.00
2	C1-N2-C3-C4 14°; C4-C5-N6-C7 131°; C5-N6-C7-O8 -177°; N6-C7-N9-C10 -173°; C7-N9-C10-C11 139°; hydrogen bond O16-H···O8 1.69 Å	0.13
3	C1-N2-C3-C4 166°; C4-C5-N6-C7 8°; C5-N6-C7-O8 -1°; N6-C7-N9-C10 169°; C7-N9-C10-C11 -134°; hydrogen bond O16-H···O8 1.72 Å	0.35
4	C1-N2-C3-C4 15°; C4-C5-N6-C7 9°; C5-N6-C7-O8 -6°; N6-C7-N9-C10 169°; C7-N9-C10-C11 -136°; hydrogen bond O16-H···O8 1.71 Å	0.36
5	C1-N2-C3-C4 -166°; C4-C5-N6-C7 9°; C5-N6-C7-O8 1°; N6-C7-N9-C10 -167°; C7-N9-C10-C11 135°; hydrogen bond O16-H···O8 1.71 Å	0.37